Bond dissociation enthalpies (computed, isolated molecules, 298.15 K, ±0.019 eV):

**CC(=O)OCCB(O)O**

{"bond": "C-C", "radicals_formed": "[CH2]OC(C)=O + [CH2]B(O)O", "bond_dissociation_enthalpy_ev": 3.765}
{"bond": "C-O", "radicals_formed": "CC([O])=O + [CH2]CB(O)O", "bond_dissociation_enthalpy_ev": 3.889}
{"bond": "C-C", "radicals_formed": "methyl radical ([CH3]) + O=[C]OCCB(O)O", "bond_dissociation_enthalpy_ev": 4.108}
{"bond": "C-H", "radicals_formed": "CC(=O)OC[CH]B(O)O + hydrogen atom ([H])", "bond_dissociation_enthalpy_ev": 4.114}
{"bond": "C-H", "radicals_formed": "CC(=O)O[CH]CB(O)O + hydrogen atom ([H])", "bond_dissociation_enthalpy_ev": 4.285}
{"bond": "C-H", "radicals_formed": "[CH2]C(=O)OCCB(O)O + hydrogen atom ([H])", "bond_dissociation_enthalpy_ev": 4.293}
{"bond": "C-O", "radicals_formed": "acetyl radical (C[C]=O) + [O]CCB(O)O", "bond_dissociation_enthalpy_ev": 4.315}
{"bond": "C-B", "radicals_formed": "[CH2]COC(C)=O + O[B]O", "bond_dissociation_enthalpy_ev": 4.602}
{"bond": "O-H", "radicals_formed": "CC(=O)OCCB([O])O + hydrogen atom ([H])", "bond_dissociation_enthalpy_ev": 5.045}
{"bond": "B-O", "radicals_formed": "CC(=O)OCC[B]O + hydroxyl radical ([OH])", "bond_dissociation_enthalpy_ev": 6.527}

**CSCOC(=O)O**

{"bond": "C-S", "radicals_formed": "C[S] + [CH2]OC(=O)O", "bond_dissociation_enthalpy_ev": 3.120}
{"bond": "C-S", "radicals_formed": "methyl radical ([CH3]) + O=C(O)OC[S]", "bond_dissociation_enthalpy_ev": 3.169}
{"bond": "C-O", "radicals_formed": "[CH2]SC + [O]C(=O)O", "bond_dissociation_enthalpy_ev": 3.503}
{"bond": "C-H", "radicals_formed": "CS[CH]OC(=O)O + hydrogen atom ([H])", "bond_dissociation_enthalpy_ev": 4.094}
{"bond": "C-H", "radicals_formed": "[CH2]SCOC(=O)O + hydrogen atom ([H])", "bond_dissociation_enthalpy_ev": 4.142}
{"bond": "C-O", "radicals_formed": "CSC[O] + O=[C]O", "bond_dissociation_enthalpy_ev": 4.255}
{"bond": "O-H", "radicals_formed": "CSCOC([O])=O + hydrogen atom ([H])", "bond_dissociation_enthalpy_ev": 4.748}
{"bond": "C-O", "radicals_formed": "CSCO[C]=O + hydroxyl radical ([OH])", "bond_dissociation_enthalpy_ev": 4.807}

**C#CCCN=C=O**

{"bond": "C-C", "radicals_formed": "C#C[CH2] + [CH2]N=C=O", "bond_dissociation_enthalpy_ev": 3.172}
{"bond": "C-H", "radicals_formed": "C#C[CH]CN=C=O + hydrogen atom ([H])", "bond_dissociation_enthalpy_ev": 3.957}
{"bond": "C-N", "radicals_formed": "C#CC[CH2] + [N]=C=O", "bond_dissociation_enthalpy_ev": 4.024}
{"bond": "C-H", "radicals_formed": "C#CC[CH]N=C=O + hydrogen atom ([H])", "bond_dissociation_enthalpy_ev": 4.062}
{"bond": "C-C", "radicals_formed": "[C]#C + [CH2]CN=C=O", "bond_dissociation_enthalpy_ev": 5.472}
{"bond": "C-H", "radicals_formed": "[C]#CCCN=C=O + hydrogen atom ([H])", "bond_dissociation_enthalpy_ev": 5.797}